## Calculated conformers (gas phase, atoms numbered as in the SMILES, hydrogens last, ±0.1 kcal/mol)

### C=C[C@H](Br)S/C=C/C#CC

conformer: shape, ΔE (kcal/mol)
1: C1-C2-C3-Br4 -114°; C2-C3-S5-C6 59°; C3-S5-C6-C7 -140°, 0.00
2: C1-C2-C3-Br4 -124°; C2-C3-S5-C6 -65°; C3-S5-C6-C7 -141°, 0.23
3: C1-C2-C3-Br4 -115°; C2-C3-S5-C6 -176°; C3-S5-C6-C7 -175°, 0.46
4: C1-C2-C3-Br4 -122°; C2-C3-S5-C6 -67°; C3-S5-C6-C7 142°, 0.64
5: C1-C2-C3-Br4 6°; C2-C3-S5-C6 59°; C3-S5-C6-C7 179°, 0.65

### C=C[C@H](Br)S/C=C\C#CC

1: C1-C2-C3-Br4 -114°; C2-C3-S5-C6 -176°; C3-S5-C6-C7 178°, 0.00
2: C1-C2-C3-Br4 5°; C2-C3-S5-C6 59°; C3-S5-C6-C7 -177°, 0.21
3: C1-C2-C3-Br4 -112°; C2-C3-S5-C6 62°; C3-S5-C6-C7 -163°, 0.36
4: C1-C2-C3-Br4 -121°; C2-C3-S5-C6 -63°; C3-S5-C6-C7 -173°, 0.44
5: C1-C2-C3-Br4 122°; C2-C3-S5-C6 -173°; C3-S5-C6-C7 170°, 0.77

### CC(=O)N[C@H]1CC[C@H](S(C)(=O)=O)C1

1: C1-C2-N4-C5 -176°; C2-N4-C5-C6 175°; C7-C8-S9-C10 -178°, 0.00
2: C1-C2-N4-C5 179°; C2-N4-C5-C6 -57°; C7-C8-S9-C10 66°, 0.14
3: C1-C2-N4-C5 -177°; C2-N4-C5-C6 -65°; C7-C8-S9-C10 67°, 0.47
4: C1-C2-N4-C5 176°; C2-N4-C5-C6 -59°; C7-C8-S9-C10 173°, 0.61
5: C1-C2-N4-C5 176°; C2-N4-C5-C6 162°; C7-C8-S9-C10 -68°, 1.23